Computed bond strengths (gas phase, 298.15 K, from a machine-learned potential, ±2 kJ/mol):

**NCCS(=O)(=O)NCC1CC1**

| bond | radicals formed | bond dissociation enthalpy (kJ/mol) |
| --- | --- | --- |
| C-N | [NH2] (amino radical) + [CH2]CS(=O)(=O)NCC1CC1 | 358.3 |
| C-C | [CH2]N + [CH2]S(=O)(=O)NCC1CC1 | 358.1 |
| C-S | [CH2]CN + O=[S](=O)NCC1CC1 | 315.0 |
| N-S | NCC[S](=O)=O + [NH]CC1CC1 | 313.5 |
| C-N | [NH]S(=O)(=O)CCN + [CH2]C1CC1 | 362.5 |
| C-C | [CH2]NS(=O)(=O)CCN + [CH]1CC1 | 389.9 |
| N-H | [NH]CCS(=O)(=O)NCC1CC1 + [H] (hydrogen atom) | 419.7 |
| C-H | N[CH]CS(=O)(=O)NCC1CC1 + [H] (hydrogen atom) | 376.5 |
| C-H | NC[CH]S(=O)(=O)NCC1CC1 + [H] (hydrogen atom) | 425.1 |
| N-H | NCCS(=O)(=O)[N]CC1CC1 + [H] (hydrogen atom) | 426.3 |
| C-H | NCCS(=O)(=O)N[CH]C1CC1 + [H] (hydrogen atom) | 385.6 |
| C-H | NCCS(=O)(=O)NC[C]1CC1 + [H] (hydrogen atom) | 450.4 |
| C-H | NCCS(=O)(=O)NCC1[CH]C1 + [H] (hydrogen atom) | 457.3 |

**CCOC1(C(N)=O)OC(B(O)O)c2onnc2C1N(C)C(C)=O**

| bond | radicals formed | bond dissociation enthalpy (kJ/mol) |
| --- | --- | --- |
| C-C | [CH3] (methyl radical) + [CH2]OC1(C(N)=O)OC(B(O)O)c2onnc2C1N(C)C(C)=O | 384.0 |
| C-O | [CH2]C (ethyl radical) + CC(=O)N(C)C1c2nnoc2C(B(O)O)OC1([O])C(N)=O | 356.6 |
| C-O | CC[O] + CC(=O)N(C)C1[C](C(N)=O)OC(B(O)O)c2onnc21 | 344.4 |
| C-C | CCO[C]1OC(B(O)O)c2onnc2C1N(C)C(C)=O + N[C]=O | 345.8 |
| C-N | CCOC1([C]=O)OC(B(O)O)c2onnc2C1N(C)C(C)=O + [NH2] (amino radical) | 430.3 |
| C-B | CCOC1(C(N)=O)O[CH]c2onnc2C1N(C)C(C)=O + O[B]O | 381.5 |
| B-O | CCOC1(C(N)=O)OC([B]O)c2onnc2C1N(C)C(C)=O + [OH] (hydroxyl radical) | 637.8 |
| C-N | CCOC1(C(N)=O)[CH]c2nnoc2C(B(O)O)O1 + C[N]C(C)=O | 354.4 |
| C-N | CCOC1(C(N)=O)OC(B(O)O)c2onnc2C1[N]C(C)=O + [CH3] (methyl radical) | 394.2 |
| C-N | CCOC1(C(N)=O)OC(B(O)O)c2onnc2C1[N]C + C[C]=O (acetyl radical) | 385.4 |
| C-C | CCOC1(C(N)=O)OC(B(O)O)c2onnc2C1N(C)[C]=O + [CH3] (methyl radical) | 380.6 |
| C-H | [CH2]COC1(C(N)=O)OC(B(O)O)c2onnc2C1N(C)C(C)=O + [H] (hydrogen atom) | 436.7 |
| C-H | C[CH]OC1(C(N)=O)OC(B(O)O)c2onnc2C1N(C)C(C)=O + [H] (hydrogen atom) | 412.7 |
| N-H | CCOC1(C([NH])=O)OC(B(O)O)c2onnc2C1N(C)C(C)=O + [H] (hydrogen atom) | 492.0 |
| C-H | CCOC1(C(N)=O)O[C](B(O)O)c2onnc2C1N(C)C(C)=O + [H] (hydrogen atom) | 336.3 |
| O-H | CCOC1(C(N)=O)OC(B([O])O)c2onnc2C1N(C)C(C)=O + [H] (hydrogen atom) | 493.9 |
| C-H | CCOC1(C(N)=O)OC(B(O)O)c2onnc2[C]1N(C)C(C)=O + [H] (hydrogen atom) | 402.2 |
| C-H | [CH2]N(C(C)=O)C1c2nnoc2C(B(O)O)OC1(OCC)C(N)=O + [H] (hydrogen atom) | 401.3 |
| C-H | [CH2]C(=O)N(C)C1c2nnoc2C(B(O)O)OC1(OCC)C(N)=O + [H] (hydrogen atom) | 421.2 |

**O=C(O)CC(=S)OCB(O)O**

| bond | radicals formed | bond dissociation enthalpy (kJ/mol) |
| --- | --- | --- |
| C-O | O=[C]CC(=S)OCB(O)O + [OH] (hydroxyl radical) | 462.8 |
| C-C | O=[C]O + [CH2]C(=S)OCB(O)O | 354.9 |
| C-C | [CH2]C(=O)O + OB(O)CO[C]=S | 367.5 |
| C-O | O=C(O)C[C]=S + [O]CB(O)O | 412.0 |
| C-O | [O]C(=S)CC(=O)O + [CH2]B(O)O | 273.7 |
| C-B | [CH2]OC(=S)CC(=O)O + O[B]O | 448.5 |
| B-O | O=C(O)CC(=S)OC[B]O + [OH] (hydroxyl radical) | 640.9 |
| O-H | [O]C(=O)CC(=S)OCB(O)O + [H] (hydrogen atom) | 471.5 |
| C-H | O=C(O)[CH]C(=S)OCB(O)O + [H] (hydrogen atom) | 393.1 |
| C-H | O=C(O)CC(=S)O[CH]B(O)O + [H] (hydrogen atom) | 404.2 |
| O-H | [O]B(O)COC(=S)CC(=O)O + [H] (hydrogen atom) | 488.5 |

**CCc1ccc2cccc(OC(C)=O)c2c1**

| bond | radicals formed | bond dissociation enthalpy (kJ/mol) |
| --- | --- | --- |
| C-C | [CH3] (methyl radical) + [CH2]c1ccc2cccc(OC(C)=O)c2c1 | 321.5 |
| C-C | [CH2]C (ethyl radical) + CC(=O)Oc1cccc2cc[c]cc12 | 430.6 |
| C-O | CCc1ccc2ccc[c]c2c1 + CC([O])=O | 419.4 |
| C-O | CCc1ccc2cccc([O])c2c1 + C[C]=O (acetyl radical) | 291.4 |
| C-C | CCc1ccc2cccc(O[C]=O)c2c1 + [CH3] (methyl radical) | 389.3 |
| C-H | [CH2]Cc1ccc2cccc(OC(C)=O)c2c1 + [H] (hydrogen atom) | 425.2 |
| C-H | C[CH]c1ccc2cccc(OC(C)=O)c2c1 + [H] (hydrogen atom) | 361.3 |
| C-H | CCc1[c]cc2cccc(OC(C)=O)c2c1 + [H] (hydrogen atom) | 471.1 |
| C-H | CCc1c[c]c2cccc(OC(C)=O)c2c1 + [H] (hydrogen atom) | 473.1 |
| C-H | CCc1ccc2[c]ccc(OC(C)=O)c2c1 + [H] (hydrogen atom) | 475.2 |
| C-H | CCc1ccc2c[c]cc(OC(C)=O)c2c1 + [H] (hydrogen atom) | 473.3 |
| C-H | CCc1ccc2cc[c]c(OC(C)=O)c2c1 + [H] (hydrogen atom) | 480.2 |
| C-H | [CH2]C(=O)Oc1cccc2ccc(CC)cc12 + [H] (hydrogen atom) | 412.6 |
| C-H | CCc1[c]c2c(OC(C)=O)cccc2cc1 + [H] (hydrogen atom) | 473.4 |

**O=C(NCS)c1cccc(C2CC2)c1**

| bond | radicals formed | bond dissociation enthalpy (kJ/mol) |
| --- | --- | --- |
| C-N | O=[C]c1cccc(C2CC2)c1 + [NH]CS | 402.5 |
| C-N | [NH]C(=O)c1cccc(C2CC2)c1 + [CH2]S | 373.2 |
| C-S | [CH2]NC(=O)c1cccc(C2CC2)c1 + [SH] (sulfanyl radical) | 287.1 |
| C-C | O=[C]NCS + [c]1cccc(C2CC2)c1 | 429.5 |
| C-C | O=C(NCS)c1c[c]ccc1 + [CH]1CC1 | 473.3 |
| N-H | O=C([N]CS)c1cccc(C2CC2)c1 + [H] (hydrogen atom) | 443.6 |
| C-H | O=C(N[CH]S)c1cccc(C2CC2)c1 + [H] (hydrogen atom) | 384.2 |
| S-H | O=C(NC[S])c1cccc(C2CC2)c1 + [H] (hydrogen atom) | 369.3 |
| C-H | O=C(NCS)c1[c]ccc(C2CC2)c1 + [H] (hydrogen atom) | 466.3 |
| C-H | O=C(NCS)c1c[c]cc(C2CC2)c1 + [H] (hydrogen atom) | 471.7 |
| C-H | O=C(NCS)c1cc[c]c(C2CC2)c1 + [H] (hydrogen atom) | 469.9 |
| C-H | O=C(NCS)c1cccc([C]2CC2)c1 + [H] (hydrogen atom) | 409.8 |
| C-H | O=C(NCS)c1cccc(C2[CH]C2)c1 + [H] (hydrogen atom) | 453.9 |
| C-H | O=C(NCS)c1[c]c(C2CC2)ccc1 + [H] (hydrogen atom) | 465.5 |

**N#CCOP(=O)(O)O**

| bond | radicals formed | bond dissociation enthalpy (kJ/mol) |
| --- | --- | --- |
| C-C | [C]#N + [CH2]OP(=O)(O)O | 479.2 |
| C-O | [CH2]C#N + [O]P(=O)(O)O | 333.1 |
| O-P | N#CC[O] + O=[P](O)O | 469.9 |
| O-P | N#CCO[P](=O)O + [OH] (hydroxyl radical) | 519.1 |
| C-H | N#C[CH]OP(=O)(O)O + [H] (hydrogen atom) | 381.5 |
| O-H | N#CCOP([O])(=O)O + [H] (hydrogen atom) | 485.7 |

**CC(N)CCCO**

| bond | radicals formed | bond dissociation enthalpy (kJ/mol) |
| --- | --- | --- |
| C-C | [CH3] (methyl radical) + N[CH]CCCO | 348.3 |
| C-N | C[CH]CCCO + [NH2] (amino radical) | 366.7 |
| C-C | C[CH]N + [CH2]CCO | 352.0 |
| C-C | [CH2]C(C)N + [CH2]CO | 382.5 |
| C-C | [CH2]CC(C)N + [CH2]O | 365.4 |
| C-O | [CH2]CCC(C)N + [OH] (hydroxyl radical) | 401.4 |
| C-H | [CH2]C(N)CCCO + [H] (hydrogen atom) | 427.3 |
| C-H | C[C](N)CCCO + [H] (hydrogen atom) | 383.4 |
| N-H | CC([NH])CCCO + [H] (hydrogen atom) | 420.6 |
| C-H | CC(N)[CH]CCO + [H] (hydrogen atom) | 412.3 |
| C-H | CC(N)C[CH]CO + [H] (hydrogen atom) | 409.7 |
| C-H | CC(N)CC[CH]O + [H] (hydrogen atom) | 384.2 |
| O-H | CC(N)CCC[O] + [H] (hydrogen atom) | 446.4 |

**C#CCCC(O)C(O)C=C**

| bond | radicals formed | bond dissociation enthalpy (kJ/mol) |
| --- | --- | --- |
| C-C | [C]#C + [CH2]CC(O)C(O)C=C | 526.2 |
| C-C | C#C[CH2] + [CH2]C(O)C(O)C=C | 334.3 |
| C-C | C#CC[CH2] + C=CC(O)[CH]O | 369.5 |
| C-O | C#CCC[CH]C(O)C=C + [OH] (hydroxyl radical) | 412.3 |
| C-C | C#CCC[CH]O + C=C[CH]O | 289.0 |
| C-O | C#CCCC(O)[CH]C=C + [OH] (hydroxyl radical) | 351.5 |
| C-C | C#CCCC(O)[CH]O + [CH]=C (vinyl radical) | 405.8 |
| C-H | [C]#CCCC(O)C(O)C=C + [H] (hydrogen atom) | 557.0 |
| C-H | C#C[CH]CC(O)C(O)C=C + [H] (hydrogen atom) | 370.6 |
| C-H | C#CC[CH]C(O)C(O)C=C + [H] (hydrogen atom) | 422.9 |
| C-H | C#CCC[C](O)C(O)C=C + [H] (hydrogen atom) | 393.9 |
| O-H | C#CCCC([O])C(O)C=C + [H] (hydrogen atom) | 444.5 |
| C-H | C#CCCC(O)[C](O)C=C + [H] (hydrogen atom) | 340.7 |
| O-H | C#CCCC(O)C([O])C=C + [H] (hydrogen atom) | 449.6 |
| C-H | C#CCCC(O)C(O)[C]=C + [H] (hydrogen atom) | 458.9 |
| C-H | [CH]=CC(O)C(O)CCC#C + [H] (hydrogen atom) | 465.6 |